Computed conformers of CO[C@]1([C@@H](Nc2cncc(N)c2)SC)CCC[C@H]2CCCC[C@H]2N1 (isolated molecules, atoms numbered as in the SMILES, hydrogens last, ±0.1 kcal/mol)

conformer	shape	relative energy (kcal/mol)
1	C1-O2-C3-C4 175°; O2-C3-C4-N5 -57°; C3-C4-N5-C6 -168°; C4-N5-C6-C7 16°; C9-C10-N11-H32 -25°; C17 on C18 axial; N24 on C23 equatorial	0.00
2	C1-O2-C3-C4 175°; O2-C3-C4-N5 -64°; C3-C4-N5-C6 -162°; C4-N5-C6-C7 48°; C9-C10-N11-H32 -24°; C17 on C18 axial; N24 on C23 equatorial	1.48
3	C1-O2-C3-C4 -115°; O2-C3-C4-N5 -53°; C3-C4-N5-C6 -170°; C4-N5-C6-C7 16°; C9-C10-N11-H32 25°; C17 on C18 axial; N24 on C23 equatorial	1.97
4	C1-O2-C3-C4 65°; O2-C3-C4-N5 -80°; C3-C4-N5-C6 -121°; C4-N5-C6-C7 -150°; C9-C10-N11-H32 -25°; C17 on C18 axial; N24 on C23 equatorial	2.53
5	C1-O2-C3-C4 102°; O2-C3-C4-N5 170°; C3-C4-N5-C6 -148°; C4-N5-C6-C7 156°; C9-C10-N11-H32 152°; C17 on C18 axial; N24 on C23 equatorial	5.24